Geometry (calculated, isolated molecules, Å, at the energy minimum):

25
C9H12N2O2
H -2.0636 0.0910 0.4658
C 0.4658 3.6296 -0.6857
H -0.3256 -0.6652 -1.7859
H -1.0718 2.6749 -1.8412
O -0.6599 -1.7460 1.1185
C -0.4451 2.6131 -0.9601
C 1.1471 2.4666 1.3078
H 1.3563 -4.5077 -0.3865
C -1.5261 0.4019 -0.4266
H 0.1322 -2.9544 -1.6135
H -2.2524 0.7359 -1.1664
N 0.3685 -2.7232 -0.6628
N -0.8647 -0.7876 -0.9452
C 0.7273 -3.8348 0.1879
H 1.9696 4.3454 0.6670
C -0.4062 -1.7411 -0.0782
H 0.5488 4.4749 -1.3542
H -0.8593 -3.9984 1.2274
H 1.7627 2.4096 2.1945
H 0.1421 0.6034 1.6965
H 1.2913 -3.4329 1.0275
C -0.5663 1.5192 -0.1070
C 0.2375 1.4533 1.0335
C 1.2638 3.5565 0.4489
O -0.3720 -4.5841 0.6380

Structure: O=C(NCO)NCc1ccccc1